# Calculated reaction enthalpies from bond strengths (isolated molecules, 298.15 K, bond dissociation enthalpies in kcal/mol, ±0.5 kcal/mol)

CN(C)CC(C)(C)c1ccccc1 + CCl (chloromethane) → C (methane) + CN(C)C(Cl)C(C)(C)c1ccccc1: ΔH -9.3 kcal/mol
  broken: H-C in CN(C)CC(C)(C)c1ccccc1 91.6, C-Cl in CCl (chloromethane) 83.6
  formed: H-C in C (methane) 104.7, C-Cl in CN(C)C(Cl)C(C)(C)c1ccccc1 79.8

C[Si](C)(C)c1ccc(O)s1 + Cl (hydrogen chloride) → C[Si](C)(C)c1sc(O)cc1Cl + [H][H] (hydrogen): ΔH 14.7 kcal/mol
  broken: C-H in C[Si](C)(C)c1ccc(O)s1 113.6, Cl-H in Cl (hydrogen chloride) 103.0
  formed: C-Cl in C[Si](C)(C)c1sc(O)cc1Cl 97.8, H-H in [H][H] (hydrogen) 104.1

O=C(O)C1(F)CO1 + [H][H] (hydrogen) → O=C(O)C1CO1 (carboxyoxirane) + F (hydrogen fluoride): ΔH -17.5 kcal/mol
  broken: C-F in O=C(O)C1(F)CO1 116.0, H-H in [H][H] (hydrogen) 104.1
  formed: C-H in O=C(O)C1CO1 (carboxyoxirane) 101.3, F-H in F (hydrogen fluoride) 136.3

CC(=O)C(O)c1ccc([N+](=O)[O-])cc1 + [H][H] (hydrogen) → CC(=O)C(O)c1ccccc1 + O=[NH+][O-]: ΔH -5.9 kcal/mol
  broken: C-N in CC(=O)C(O)c1ccc([N+](=O)[O-])cc1 73.4, H-H in [H][H] (hydrogen) 104.1
  formed: C-H in CC(=O)C(O)c1ccccc1 113.0, N-H in O=[NH+][O-] 70.4

CS(=O)(=O)C(C=O)C=CC1CO1 + [H][H] (hydrogen) → C=CC1CO1 (vinyloxirane) + CS(=O)(=O)CC=O: ΔH -6.4 kcal/mol
  broken: C-C in CS(=O)(=O)C(C=O)C=CC1CO1 99.1, H-H in [H][H] (hydrogen) 104.1
  formed: C-H in C=CC1CO1 (vinyloxirane) 112.2, C-H in CS(=O)(=O)CC=O 97.4

CC(C)(C)c1cccs1 (2-tert-butylthiophene) + Br (hydrogen bromide) → CC(C)(Br)c1cccs1 + C (methane): ΔH 0.6 kcal/mol
  broken: C-C in CC(C)(C)c1cccs1 (2-tert-butylthiophene) 73.1, Br-H in Br (hydrogen bromide) 87.2
  formed: C-Br in CC(C)(Br)c1cccs1 55.0, C-H in C (methane) 104.7